Electron affinities of radicals (computed, gas phase, 298.15 K, ±2 kJ/mol)

| radical | anion | electron affinity (kJ/mol) |
| --- | --- | --- |
| CC(C[NH])CBr | CC(C[NH-])CBr | 106 |
| C=CCC(C)([NH])O | C=CCC(C)([NH-])O | 149 |
| CN(C)c1cccnc1[NH] | CN(C)c1cccnc1[NH-] | 177 |
| CC1C[C](CO)C(=O)O1 | CC1C[C-](CO)C(=O)O1 | 187 |
| C=CCC(C)(N)[O] | C=CCC(C)(N)[O-] | 212 |
| CC1CC(C[O])C(=O)O1 | CC1CC(C[O-])C(=O)O1 | 236 |
| [CH2]S(=O)(=O)c1ccc(C=C)s1 | C=Cc1ccc(S([CH2-])(=O)=O)s1 | 243 |
| CN(C)CNC(=O)[CH]C(=O)O | CN(C)CNC(=O)[CH-]C(=O)O | 283 |
| CCOc1cncc(Oc2ccc3c(c2)[N]C=N3)c1S(N)(=O)=O | CCOc1cncc(Oc2ccc3nc[n-]c3c2)c1S(N)(=O)=O | 342 |
| CN(C)C[N]C(=O)CC(=O)O | CN(C)C[N-]C(=O)CC(=O)O | 366 |
| CCOc1cncc(Oc2ccc3nc[nH]c3c2)c1S([NH])(=O)=O | CCOc1cncc(Oc2ccc3nc[nH]c3c2)c1S([NH-])(=O)=O | 366 |
| CN(C)CNC(=O)CC([O])=O | CN(C)CNC(=O)CC(=O)[O-] | 401 |